Calculated proton affinities (gas phase, 298.15 K, ±0.5 kcal/mol)

COC(=O)NCF:

| ion formed | atom | proton affinity (kcal/mol) |
| --- | --- | --- |
| COC(=[OH+])NCF | O | 198.4 |
| C[OH+]C(=O)NCF | O | 175.4 |

COC(=O)NCN(C)C:

| ion formed | atom | proton affinity (kcal/mol) |
| --- | --- | --- |
| COC(=O)NC[NH+](C)C | N | 232.8 |

COC(=O)NCO:

| ion formed | atom | proton affinity (kcal/mol) |
| --- | --- | --- |
| COC(=[OH+])NCO | O | 205.9 |
| C[OH+]C(=O)NCO | O | 184.1 |

COCNC(=O)OC:

| ion formed | atom | proton affinity (kcal/mol) |
| --- | --- | --- |
| COCNC(=[OH+])OC | O | 203.7 |

COCNC(=O)OCF:

| ion formed | atom | proton affinity (kcal/mol) |
| --- | --- | --- |
| COCNC(=[OH+])OCF | O | 198.5 |

COCNC(=O)OCN:

| ion formed | atom | proton affinity (kcal/mol) |
| --- | --- | --- |
| COCNC(=O)OC[NH3+] | N | 216.6 |
| COCNC(=[OH+])OCN | O | 215.0 |